Tautomers, computed (isolated molecules, 298.15 K, from a machine-learned potential, ±0.4 kcal/mol)

tautomer A: tautomer B; ΔH (A to B) (kcal/mol); ΔG (A to B) (kcal/mol); B at equilibrium (%)
C#CC(C)CN=C(C)O: C#CC(C)CNC(C)=O; -13.6; -13.8; >99
C#CC(C)CNC(=C)O: C#CC(C)CNC(C)=O; -26.1; -27.2; >99